**Bond strengths (calculated, isolated molecules, 298.15 K, some bonds left out, from a machine-learned potential, ±2 kJ/mol)**

COc1c[nH]c2cc(C3CC3)ccc12

bond: radicals formed, bond dissociation enthalpy (kJ/mol)
- C-O: [CH3] + [O]c1c[nH]c2cc(C3CC3)ccc12, 223
- N-H: COC1=C[N]c2cc(C3CC3)ccc21 + [H], 348
- C-H: COc1c[nH]c2cc([C]3CC3)ccc12 + [H], 405
- C-H: [CH2]Oc1c[nH]c2cc(C3CC3)ccc12 + [H], 408
- C-O: C[O] + [c]1c[nH]c2cc(C3CC3)ccc12, 438
- C-H: COc1c[nH]c2cc(C3[CH]C3)ccc12 + [H], 452
- C-C: COc1c[nH]c2c[c]ccc12 + [CH]1CC1, 470
- C-H: COc1c[nH]c2cc(C3CC3)[c]cc12 + [H], 471
- C-H: COc1c[nH]c2[c]c(C3CC3)ccc12 + [H], 474
- C-H: COc1[c][nH]c2cc(C3CC3)ccc12 + [H], 475
- C-H: COc1c[nH]c2cc(C3CC3)c[c]c12 + [H], 476

CP(C)c1noc(C(F)(F)F)c1C(F)(F)F

- C-P: [CH3] + C[P]c1noc(C(F)(F)F)c1C(F)(F)F, 303
- C-P: C[P]C + FC(F)(F)c1[c]noc1C(F)(F)F, 392
- C-H: [CH2]P(C)c1noc(C(F)(F)F)c1C(F)(F)F + [H], 421
- C-C: CP(C)c1no[c]c1C(F)(F)F + F[C](F)F, 453
- C-C: CP(C)c1[c]c(C(F)(F)F)on1 + F[C](F)F, 479
- C-F: CP(C)c1noc([C](F)F)c1C(F)(F)F + [F], 487
- C-F: CP(C)c1noc(C(F)(F)F)c1[C](F)F + [F], 500

CCC=CC(C)(C)C

- C-C: CCC=C[C](C)C + [CH3], 307
- C-C: [CH3] + [CH2]C=CC(C)(C)C, 315
- C-H: C[CH]C=CC(C)(C)C + [H], 355
- C-C: [CH]=CCC + C[C](C)C, 411
- C-C: [CH2]C + [CH]=CC(C)(C)C, 417
- C-H: [CH2]CC=CC(C)(C)C + [H], 425
- C-H: [CH2]C(C)(C)C=CCC + [H], 428
- C-H: CC[C]=CC(C)(C)C + [H], 450
- C-H: CCC=[C]C(C)(C)C + [H], 452

NCC1CN1

- C-N: [NH2] + [CH2]C1CN1, 349
- C-H: N[CH]C1CN1 + [H], 375
- C-C: [CH2]N + [CH]1CN1, 377
- N-H: NCC1C[N]1 + [H], 397
- N-H: [NH]CC1CN1 + [H], 418
- C-H: NC[C]1CN1 + [H], 436
- C-H: NCC1[CH]N1 + [H], 438

ClC1CCCC(c2ccccc2)C1

- C-Cl: [Cl] + [CH]1CCCC(c2ccccc2)C1, 360
- C-H: ClC1CCC[C](c2ccccc2)C1 + [H], 370
- C-H: Cl[C]1CCCC(c2ccccc2)C1 + [H], 404
- C-H: ClC1[CH]CCC(c2ccccc2)C1 + [H], 411
- C-H: ClC1[CH]C(c2ccccc2)CCC1 + [H], 411
- C-H: ClC1C[CH]CC(c2ccccc2)C1 + [H], 414
- C-H: ClC1CC[CH]C(c2ccccc2)C1 + [H], 415
- C-C: ClC1C[CH]CCC1 + [c]1ccccc1, 426
- C-H: ClC1CCCC(c2[c]cccc2)C1 + [H], 468
- C-H: ClC1CCCC(c2c[c]ccc2)C1 + [H], 471
- C-H: ClC1CCCC(c2cc[c]cc2)C1 + [H], 473

CCCOP(=O)(O)OP(=O)(O)O

- C-C: [CH3] + [CH2]COP(=O)(O)OP(=O)(O)O, 389
- C-C: [CH2]C + [CH2]OP(=O)(O)OP(=O)(O)O, 395
- C-O: [CH2]CC + [O]P(=O)(O)OP(=O)(O)O, 414
- C-H: CC[CH]OP(=O)(O)OP(=O)(O)O + [H], 415
- C-H: C[CH]COP(=O)(O)OP(=O)(O)O + [H], 416
- C-H: [CH2]CCOP(=O)(O)OP(=O)(O)O + [H], 426
- O-H: CCCOP(=O)(O)OP([O])(=O)O + [H], 493
- O-P: CCC[O] + O=[P](O)OP(=O)(O)O, 494
- O-H: CCCOP([O])(=O)OP(=O)(O)O + [H], 505
- O-P: CCCOP([O])(=O)O + O=[P](O)O, 517
- O-P: CCCO[P](=O)O + [O]P(=O)(O)O, 520
- O-P: CCCOP(=O)(O)O[P](=O)O + [OH], 527
- O-P: CCCO[P](=O)OP(=O)(O)O + [OH], 536

C1CNCCC2SCC2C1

- C-H: [CH]1CCC2CSC2CCN1 + [H], 380
- C-H: [CH]1CC2SCC2CCCN1 + [H], 383
- C-H: C1CNCC[C]2SCC2C1 + [H], 387
- N-H: C1C[N]CCC2SCC2C1 + [H], 388
- C-H: [CH]1SC2CCNCCCC12 + [H], 392
- C-H: C1CNCCC2SC[C]2C1 + [H], 403
- C-H: [CH]1CCNCCC2SCC12 + [H], 404
- C-H: [CH]1CNCCCC2CSC12 + [H], 408
- C-H: [CH]1CNCCC2SCC2C1 + [H], 409

O=Cc1cccnc1[N+](=O)[O-]

- C-N: O=Cc1[c]nccc1 + O=[N+][O-], 259
- C-C: [CH]=O + O=[N+]([O-])c1[c]cccn1, 402
- C-H: O=Cc1cc[c]nc1[N+](=O)[O-] + [H], 458
- C-H: O=Cc1c[c]cnc1[N+](=O)[O-] + [H], 479
- C-H: O=Cc1[c]ccnc1[N+](=O)[O-] + [H], 483